Heats of reaction (calculated, isolated molecules, 298.15 K, from a machine-learned potential, ±2 kJ/mol):

reaction	heat of reaction (kJ/mol)	Gibbs energy of reaction (kJ/mol)
COc1ccnc(C)n1 + ClCl = Cc1nccc(OCCl)n1 + Cl	-121	-119
COc1ccnc(C)n1 + ClCl = COc1nc(C)ncc1Cl + Cl	-110	-108
COc1ccnc(C)n1 + O[N+](=O)[O-] = COc1cc([N+](=O)[O-])nc(C)n1 + O	-114	-109
COc1ccnc(C)n1 + ClCl = COc1cc(Cl)nc(C)n1 + Cl	-129	-127
COc1ccnc(C)n1 + O[N+](=O)[O-] = COc1nc(C)ncc1[N+](=O)[O-] + O	-95	-90
COc1ccnc(C)n1 + ClCl = COc1ccnc(CCl)n1 + Cl	-107	-103
CC(F)c1cccs1 + ClCl = CC(F)c1ccc(Cl)s1 + Cl	-106	-104
CC(F)c1cccs1 + O[N+](=O)[O-] = CC(F)c1ccc([N+](=O)[O-])s1 + O	-109	-103
CC(F)c1cccs1 + C = CCF + Cc1cccs1	20	9
CC(F)c1cccs1 + ClCl = CC(F)(Cl)c1cccs1 + Cl	-127	-123
CC(F)c1cccs1 + ClCl = CC(F)c1cc(Cl)cs1 + Cl	-115	-113
CC(F)c1cccs1 + ClCl = FC(CCl)c1cccs1 + Cl	-110	-107
CC(F)c1cccs1 + O[N+](=O)[O-] = CC(F)c1sccc1[N+](=O)[O-] + O	-122	-114
OCC(O)(O)CF = O=CC(O)(O)CF + [H][H]	92	54
OCC(O)(O)CF + C = CCF + OCC(O)O	21	11
OCC(O)(O)CF + ClCl = OC(Cl)C(O)(O)CF + Cl	-136	-133
OCC(O)(O)CF + ClCl = OCC(O)(O)C(F)Cl + Cl	-124	-121
OCC(O)(O)CF = OCC(O)=CF + O	78	29
OCC(O)(O)CF = OC=C(O)CF + O	60	11
OCC(O)(O)CF + C = CCO + OC(O)CF	39	28
COCSCCN + C = CCN + COCSC	17	5
COCSCCN + OO = COCS(=O)CCN + O	-204	-201
COCSCCN + C = CCSCOC + CN	23	12
COCSCCN + ClCl = COCSCC(N)Cl + Cl	-146	-145
COCSCCN + ClCl = NCCSCOCCl + Cl	-131	-130